Relaxed molecules: calculated positions (Å); atoms in the order of the SMILES, hydrogens last

C1: at (-4.20, 0.75, 1.35)
Si2: at (-2.67, -0.32, 1.40)
C3: at (-2.27, -0.83, 3.15)
C4: at (-2.89, -1.82, 0.32)
C5: at (-1.23, 0.74, 0.76)
C6: at (-0.02, -0.07, 0.53)
O7: at (0.77, -0.39, 1.40)
C8: at (0.20, -0.61, -0.89)
O9: at (-0.67, -0.50, -1.72)
C10: at (1.55, -1.24, -1.17)
C11: at (2.55, -0.15, -1.44)
C12: at (2.62, 0.44, -2.70)
C13: at (3.53, 1.47, -2.94)
C14: at (4.37, 1.92, -1.93)
C15: at (4.29, 1.34, -0.67)
C16: at (3.39, 0.32, -0.42)
H17: at (-4.07, 1.66, 1.94)
H18: at (-5.06, 0.21, 1.75)
H19: at (-4.44, 1.04, 0.32)
H20: at (-1.30, -1.34, 3.19)
H21: at (-3.03, -1.51, 3.54)
H22: at (-2.22, 0.03, 3.81)
H23: at (-3.76, -2.39, 0.64)
H24: at (-2.02, -2.49, 0.38)
H25: at (-3.02, -1.54, -0.73)
H26: at (-1.55, 1.22, -0.16)
H27: at (-1.02, 1.49, 1.53)
H28: at (1.85, -1.84, -0.32)
H29: at (1.43, -1.88, -2.05)
H30: at (1.97, 0.10, -3.49)
H31: at (3.58, 1.92, -3.93)
H32: at (5.07, 2.72, -2.12)
H33: at (4.94, 1.69, 0.12)
H34: at (3.32, -0.13, 0.56)

Bonds of each atom but hydrogen, with their lengths:
C1: Si2 1.87, H17 1.09, H18 1.09, H19 1.10
Si2: C1 1.87, C3 1.87, C4 1.86, C5 1.90
C3: Si2 1.87, H20 1.10, H21 1.09, H22 1.09
C4: Si2 1.86, H23 1.09, H24 1.10, H25 1.09
C5: Si2 1.90, C6 1.47, H26 1.09, H27 1.10
C6: C5 1.47, O7 1.22, C8 1.54
O7: C6 1.22
C8: C6 1.54, O9 1.21, C10 1.52
O9: C8 1.21
C10: C8 1.52, C11 1.50, H28 1.08, H29 1.09
C11: C10 1.50, C12 1.39, C16 1.40
C12: C11 1.39, C13 1.40, H30 1.08
C13: C12 1.40, C14 1.39, H31 1.09
C14: C13 1.39, C15 1.39, H32 1.08
C15: C14 1.39, C16 1.38, H33 1.08
C16: C11 1.40, C15 1.38, H34 1.08

Double bonds: C6=O7, C8=O9
Aromatic bonds: C11:C12, C11:C16, C12:C13, C13:C14, C14:C15, C15:C16

SMILES: C[Si](C)(C)CC(=O)C(=O)Cc1ccccc1

O1: at (2.68, 0.55, -0.78)
S2: at (2.02, -0.63, -1.20)
O3: at (2.29, -1.29, -2.42)
O4: at (2.19, -1.65, -0.01)
O5: at (0.46, -0.39, -1.20)
C6: at (-0.08, 0.39, -0.19)
C7: at (-1.37, 0.27, 0.11)
C8: at (-2.00, 1.13, 1.14)
Br9: at (-2.58, 0.05, 2.67)
H10: at (1.98, -2.54, -0.33)
H11: at (0.61, 1.09, 0.27)
H12: at (-1.98, -0.47, -0.40)
H13: at (-1.31, 1.87, 1.54)
H14: at (-2.90, 1.61, 0.79)

Bonds of each atom but hydrogen, with their lengths:
O1: S2 1.42
S2: O1 1.42, O3 1.41, O4 1.58, O5 1.58
O3: S2 1.41
O4: S2 1.58, H10 0.97
O5: S2 1.58, C6 1.39
C6: O5 1.39, C7 1.33, H11 1.09
C7: C6 1.33, C8 1.48, H12 1.09
C8: C7 1.48, Br9 1.96, H13 1.09, H14 1.08
Br9: C8 1.96

Double bonds: O1=S2, S2=O3, C6=C7

SMILES: O=S(=O)(O)O/C=C/CBr